## Computed conformers of CO/C(CCCl)=N/CS (isolated molecules, atoms numbered as in the SMILES, hydrogens last, machine-learned potential, ±0.004 eV)

conformer	shape	ΔE (eV)
1	C1-O2-C3-C4 -178°; O2-C3-C4-C5 66°; C3-C4-C5-Cl6 65°; C3-N7-C8-S9 -82°; N7-C8-S9-H19 -57°	0.000
2	C1-O2-C3-C4 -179°; O2-C3-C4-C5 51°; C3-C4-C5-Cl6 64°; C3-N7-C8-S9 99°; N7-C8-S9-H19 -64°	0.033
3	C1-O2-C3-C4 -178°; O2-C3-C4-C5 85°; C3-C4-C5-Cl6 -179°; C3-N7-C8-S9 -86°; N7-C8-S9-H19 -57°	0.042
4	C1-O2-C3-C4 -178°; O2-C3-C4-C5 84°; C3-C4-C5-Cl6 -180°; C3-N7-C8-S9 -99°; N7-C8-S9-H19 68°	0.074
5	C1-O2-C3-C4 -179°; O2-C3-C4-C5 67°; C3-C4-C5-Cl6 -178°; C3-N7-C8-S9 80°; N7-C8-S9-H19 -180°	0.077